Computed heats of reaction (isolated molecules, 298.15 K, from a machine-learned potential, ±0.6 kcal/mol):

reaction	type	ΔH (kcal/mol)	Gibbs energy of reaction (kcal/mol)
CCCCCCCC1CC1 + ClCl ⇌ CCCCCCCC1(Cl)CC1 + Cl	chlorination of a saturated carbon	-31.2	-30.4
CCCCCCCC1CC1 + [H][H] ⇌ CCCCCCCC(C)C	opening of the three-membered ring with hydrogen	-37.8	-29.9